# Isomers of C10H8F3NO3, computed (gas phase, 298.15 K, from a machine-learned potential, ±1.1 kJ/mol)

isomer	relative enthalpy (kJ/mol)
C/C(=C/c1ccc([N+](=O)[O-])cc1)OC(F)(F)F	0.0
C/C(=C\c1ccc([N+](=O)[O-])cc1)OC(F)(F)F	3.0